## Calculated bonds broken and formed (gas phase, 298.15 K, bond dissociation enthalpies in kJ/mol, ±2 kJ/mol)

CC(C)(C)CC=NO + hydrogen peroxide (OO) -> CC(C)(CO)CC=NO + water (O): ΔH -264.0 kJ/mol
  broken: C-H in CC(C)(C)CC=NO 429.2, O-O in hydrogen peroxide (OO) 209.5
  formed: C-O in CC(C)(CO)CC=NO 406.3, H-O in water (O) 496.4

CC(C)C(CCC#N)=NO + ammonia (N) -> N#CCCN + CC(C)C=NO: ΔH 53.1 kJ/mol
  broken: C-C in CC(C)C(CCC#N)=NO 406.2, N-H in ammonia (N) 448.6
  formed: C-N in N#CCCN 365.9, C-H in CC(C)C=NO 435.8